Proton affinities (computed, gas phase, 298.15 K, from a machine-learned potential, ±2 kJ/mol)

**O=CCCC(=O)Oc1ccccc1**

ion formed               atom  proton affinity (kJ/mol)
O=CCCC(=[OH+])Oc1ccccc1  O     873

**CC1CCSC1P(C)C**

ion formed         atom  proton affinity (kJ/mol)
CC1CCSC1[PH+](C)C  P     969
CC1CC[SH+]C1P(C)C  S     867

**Clc1nnsc1Cl**

ion formed       atom  proton affinity (kJ/mol)
Clc1[nH+]nsc1Cl  N     833
Clc1n[nH+]sc1Cl  N     812

**CS(=O)(=O)CCCCCCl**

ion formed             atom  proton affinity (kJ/mol)
CS(=O)(=[OH+])CCCCCCl  O     847

**C1CCC2CCCSC2NC1**

ion formed            atom  proton affinity (kJ/mol)
C1CCC2CCCSC2[NH2+]C1  N     960
C1CCC2CCC[SH+]C2NC1   S     886

**N=C(Cl)CN**

ion formed      atom  proton affinity (kJ/mol)
NCC(=[NH2+])Cl  N     904
N=C(Cl)C[NH3+]  N     897

**CN(C)CC=CC(=O)CS(C)(=O)=O**

ion formed                     atom  proton affinity (kJ/mol)
C[NH+](C)CC=CC(=O)CS(C)(=O)=O  N     987
CN(C)CC=CC(=[OH+])CS(C)(=O)=O  O     872

**O=[N+]([O-])c1conn1**

ion formed               atom  proton affinity (kJ/mol)
O=[N+]([O-])c1con[nH+]1  N     727
O=[N+]([O-])c1co[nH+]n1  N     698

**NCNCF**

ion formed  atom  proton affinity (kJ/mol)
[NH3+]CNCF  N     915
NC[NH2+]CF  N     886

**CC(=O)NCC(Cl)B(O)O**

ion formed              atom  proton affinity (kJ/mol)
CC(=[OH+])NCC(Cl)B(O)O  O     903

**CCCC(=NCc1ccc(OC)cc1)OC**

ion formed                   atom  proton affinity (kJ/mol)
CCCC(=[NH+]Cc1ccc(OC)cc1)OC  N     988
CCCC(=NCc1ccc([OH+]C)cc1)OC  O     805

**C=C(C)C(O)(C#N)CO**

ion formed              atom  proton affinity (kJ/mol)
C=C(C)C(O)(C#[NH+])CO   N     801
C=C(C)C(O)(C#N)C[OH2+]  O     767
C=C(C)C([OH2+])(C#N)CO  O     760